## Deprotonation enthalpies (calculated, gas phase, 298.15 K, ±0.5 kcal/mol)

### O=C(O)C(Br)NC1CO1

ion formed: atom; deprotonation enthalpy (kcal/mol)
O=C([O-])C(Br)NC1CO1: O; 328.1
O=C(O)[C-](Br)NC1CO1: C; 356.0

### CC(C)(C)C1CCC(=O)C(F)C1

CC(C)(C)C1C[CH-]C(=O)C(F)C1: C; 362.1
CC(C)(C)C1CCC(=O)[C-](F)C1: C; 363.9

### CC(=O)Nc1cccc2cnnnc12

CC(=O)[N-]c1cccc2cnnnc12: N; 343.8
[CH2-]C(=O)Nc1cccc2cnnnc12: C; 358.1